## Geometry (computed, gas phase, Å, at the energy minimum)

### CO[C@@H]1C[C@H](O)OC1=O, C5H8O4

Rotational constants (GHz): 2.282, 1.646, 1.248

17
C5H8O4
O 1.85 0.55 -0.18
C -0.07 -0.75 0.16
H -0.42 0.07 2.14
H 1.03 -0.95 1.98
H -2.59 0.25 -1.69
C 1.14 -0.45 -0.74
C -1.72 -0.37 -1.51
H -1.00 -0.26 -2.32
H 2.05 1.24 1.72
O 1.43 -0.97 -1.78
C 1.24 0.99 1.06
O 0.50 2.14 0.86
H -0.33 -1.81 0.13
H -2.03 -1.42 -1.44
H -0.30 1.89 0.39
O -1.16 0.05 -0.27
C 0.40 -0.21 1.49

### CO[C@@H]1C[C@@H](OC(C)=O)OC1=O, C7H10O5

Rotational constants (GHz): 2.137, 0.500, 0.474

22
C7H10O5
H 1.38 -2.95 -3.45
C -2.34 2.04 1.99
H 2.38 -0.32 0.10
H 0.29 -1.14 1.70
C 1.31 -0.18 0.04
H -2.60 2.48 2.95
H -3.08 1.30 1.71
O 0.74 -1.19 -0.77
H -1.44 0.16 0.58
C 0.74 -2.58 -2.66
H -2.29 2.82 1.23
O 2.60 -1.18 -2.04
O -1.07 1.43 2.16
O -0.46 2.71 -0.43
H 1.16 0.35 2.11
H -0.14 -2.10 -3.09
O 1.08 1.09 -0.57
H 0.39 -3.40 -2.04
C -0.63 0.74 1.03
C 1.49 -1.59 -1.84
C -0.05 1.65 -0.06
C 0.56 -0.15 1.36

### CO[C@@H]1C[C@H](OC(C)=O)OC1=O, C7H10O5

Rotational constants (GHz): 1.637, 0.603, 0.548

22
C7H10O5
H 2.13 0.37 -1.20
O 0.29 -0.31 -1.68
H -0.87 3.33 0.13
O -1.35 -1.83 -1.89
C -0.46 -1.36 -1.24
H 1.53 -0.73 1.30
C 0.88 2.42 -0.62
H 0.08 -2.87 0.21
H 2.15 -1.72 -0.04
O 1.50 2.55 -1.64
H 0.52 3.48 1.19
C 1.22 0.09 -0.69
C 1.34 -1.07 0.29
H -2.68 -1.84 0.25
O 0.71 1.21 -0.00
H 0.43 4.46 -0.30
H -1.95 -3.05 1.32
C -2.12 -1.98 1.17
H -2.67 -1.58 2.01
C 0.01 -1.78 0.16
C 0.20 3.50 0.15
O -0.88 -1.29 1.13

### CO[C@@H]1C[C@@H](S)OC1=O, C5H8O3S

Rotational constants (GHz): 2.582, 0.925, 0.792

17
C5H8O3S
C 0.07 0.03 -1.36
C 1.55 1.45 1.70
H -1.85 -0.68 -2.18
H 0.90 -0.37 -1.93
S -0.63 -2.60 -1.38
H -0.19 1.02 -1.74
H 2.30 0.65 1.82
H 2.04 2.41 1.78
O 0.98 1.39 0.40
H -1.86 -3.12 -1.26
C -1.16 -0.87 -1.36
O -1.87 -0.55 -0.15
H 0.79 1.35 2.48
H 0.97 -0.67 0.49
O -1.39 0.37 1.83
C 0.36 0.17 0.12
C -1.03 0.03 0.75